**Computed proton affinities (gas phase, 298.15 K, from a machine-learned potential, ±0.5 kcal/mol)**

C#CC1CC(OC)CCC1=O:

| ion formed | atom | proton affinity (kcal/mol) |
| --- | --- | --- |
| C#CC1CC(OC)CCC1=[OH+] | O | 207.0 |
| C#CC1CC([OH+]C)CCC1=O | O | 197.3 |

CCNC(=O)OCNC(C)=O:

| ion formed | atom | proton affinity (kcal/mol) |
| --- | --- | --- |
| CCNC(=[OH+])OCNC(C)=O | O | 223.5 |
| CCNC(=O)OCNC(C)=[OH+] | O | 223.4 |

O=C(NC1CCCCC1)NC1CCNC1:

| ion formed | atom | proton affinity (kcal/mol) |
| --- | --- | --- |
| O=C(NC1CCCCC1)NC1CC[NH2+]C1 | N | 240.8 |
| [OH+]=C(NC1CCCCC1)NC1CCNC1 | O | 232.8 |

CC(C)(C)COC(=O)NCN:

| ion formed | atom | proton affinity (kcal/mol) |
| --- | --- | --- |
| CC(C)(C)COC(=O)NC[NH3+] | N | 222.0 |
| CC(C)(C)COC(=[OH+])NCN | O | 219.8 |

CC(=O)ONCC#N:

| ion formed | atom | proton affinity (kcal/mol) |
| --- | --- | --- |
| CC(=O)O[NH2+]CC#N | N | 196.8 |
| CC(=O)ONCC#[NH+] | N | 186.9 |

NCC1CCC(=O)C(CO)C1:

| ion formed | atom | proton affinity (kcal/mol) |
| --- | --- | --- |
| [NH3+]CC1CCC(=O)C(CO)C1 | N | 222.1 |
| NCC1CCC(=[OH+])C(CO)C1 | O | 211.8 |

CC(=O)OC(O)CC(=O)Cc1ccc(Cl)cc1:

| ion formed | atom | proton affinity (kcal/mol) |
| --- | --- | --- |
| CC(=O)OC(O)CC(=[OH+])Cc1ccc(Cl)cc1 | O | 208.0 |
| CC(=[OH+])OC(O)CC(=O)Cc1ccc(Cl)cc1 | O | 207.7 |

COC(CCNC(C)=O)COC(C)=O:

| ion formed | atom | proton affinity (kcal/mol) |
| --- | --- | --- |
| COC(CCNC(C)=[OH+])COC(C)=O | O | 224.6 |

COCC(C)c1cccc(NC(C)=O)n1:

| ion formed | atom | proton affinity (kcal/mol) |
| --- | --- | --- |
| COCC(C)c1cccc(NC(C)=[OH+])n1 | O | 227.1 |

C#Cc1ccc(F)nn1:

| ion formed | atom | proton affinity (kcal/mol) |
| --- | --- | --- |
| C#Cc1ccc(F)n[nH+]1 | N | 213.3 |
| C#Cc1ccc(F)[nH+]n1 | N | 208.6 |